Computed conformers (isolated molecules, atoms numbered as in the SMILES, hydrogens last, ±0.1 kcal/mol):

NC(=O)[C@@H]1CC[C@H](CF)CC1

conformer: shape | ΔE (kcal/mol)
1: H12-N1-C2-O3 170°; N1-C2-C4-C5 -54°; C6-C7-C8-F9 60°; C2 on C4 axial; C8 on C7 equatorial | 0.00
2: H12-N1-C2-O3 -2°; N1-C2-C4-C5 -111°; C6-C7-C8-F9 60°; C2 on C4 equatorial; C8 on C7 axial | 0.71
3: H12-N1-C2-O3 169°; N1-C2-C4-C5 -47°; C6-C7-C8-F9 -61°; C2 on C4 axial; C8 on C7 equatorial | 1.00
4: H12-N1-C2-O3 -8°; N1-C2-C4-C5 64°; C6-C7-C8-F9 177°; C2 on C4 equatorial; C8 on C7 axial | 2.40
5: H12-N1-C2-O3 -179°; N1-C2-C4-C5 -110°; C6-C7-C8-F9 -63°; C2 on C4 equatorial; C8 on C7 axial | 2.61

NC(=O)[C@@H]1CC[C@@H](CF)CC1

1: H12-N1-C2-O3 178°; N1-C2-C4-C5 -128°; C6-C7-C8-F9 -178°; C2 on C4 equatorial; C8 on C7 equatorial | 0.00
2: H12-N1-C2-O3 173°; N1-C2-C4-C5 63°; C6-C7-C8-F9 -61°; C2 on C4 equatorial; C8 on C7 equatorial | 1.39
3: H12-N1-C2-O3 -5°; N1-C2-C4-C5 -75°; C6-C7-C8-F9 -54° | 5.76
4: H12-N1-C2-O3 -6°; N1-C2-C4-C5 -162°; C6-C7-C8-F9 -62° | 6.01
5: H12-N1-C2-O3 5°; N1-C2-C4-C5 -65°; C6-C7-C8-F9 58° | 6.97

CC(=O)OC[C@H](Cl)Br

1: C1-C2-O4-C5 -179°; C2-O4-C5-C6 -76°; O4-C5-C6-Cl7 -58° | 0.00
2: C1-C2-O4-C5 -179°; C2-O4-C5-C6 176°; O4-C5-C6-Cl7 -65° | 1.12
3: C1-C2-O4-C5 179°; C2-O4-C5-C6 179°; O4-C5-C6-Cl7 62° | 1.86

14
CC(=O)OC[C@H](Cl)Br conformer 1, 0.00 kcal/mol
C 2.191 1.095 0.005
C 0.981 0.343 0.461
O 0.957 -0.528 1.292
O -0.122 0.767 -0.196
C -1.341 0.126 0.177
C -1.439 -1.269 -0.405
Cl -1.310 -1.243 -2.165
Br -3.132 -2.017 0.159
H 2.324 0.948 -1.065
H 2.047 2.159 0.176
H 3.062 0.741 0.544
H -2.135 0.750 -0.220
H -1.412 0.055 1.260
H -0.670 -1.927 -0.023

14
CC(=O)OC[C@H](Cl)Br conformer 2, 1.12 kcal/mol
C 2.308 0.831 -0.615
C 0.847 1.029 -0.354
O 0.236 2.056 -0.474
O 0.269 -0.125 0.051
C -1.131 -0.026 0.302
C -1.605 -1.419 0.631
Cl -1.436 -2.501 -0.752
Br -3.452 -1.309 1.201
H 2.742 1.766 -0.949
H 2.443 0.060 -1.370
H 2.799 0.494 0.296
H -1.313 0.636 1.147
H -1.652 0.363 -0.571
H -1.054 -1.855 1.456

14
CC(=O)OC[C@H](Cl)Br conformer 3, 1.86 kcal/mol
C -0.963 2.226 0.527
C -0.948 0.734 0.646
O -1.720 0.061 1.278
O 0.074 0.206 -0.062
C 0.169 -1.209 0.012
C 1.334 -1.657 -0.831
Cl 2.858 -0.988 -0.239
Br 1.059 -1.209 -2.695
H -1.789 2.625 1.102
H -1.059 2.507 -0.520
H -0.020 2.627 0.891
H 0.331 -1.519 1.045
H -0.747 -1.669 -0.356
H 1.421 -2.736 -0.799

NCN(C=O)Cc1cccs1

1: H12-N1-C2-N3 -62°; N1-C2-N3-C4 72°; C2-N3-C4-O5 4°; C2-N3-C6-C7 62°; N3-C6-C7-C8 -105° | 0.00
2: H12-N1-C2-N3 -59°; N1-C2-N3-C4 -91°; C2-N3-C4-O5 170°; C2-N3-C6-C7 -73°; N3-C6-C7-C8 113° | 0.15
3: H12-N1-C2-N3 -61°; N1-C2-N3-C4 -93°; C2-N3-C4-O5 171°; C2-N3-C6-C7 -82°; N3-C6-C7-C8 -69° | 0.37
4: H12-N1-C2-N3 -53°; N1-C2-N3-C4 117°; C2-N3-C4-O5 172°; C2-N3-C6-C7 -76°; N3-C6-C7-C8 107° | 0.65
5: H12-N1-C2-N3 -70°; N1-C2-N3-C4 -119°; C2-N3-C4-O5 -173°; C2-N3-C6-C7 80°; N3-C6-C7-C8 77° | 0.71

CN(/C=C/c1ccc(C(F)(F)F)cc1)CB(O)O

1: C1-N2-C3-C4 157°; C3-C4-C5-C6 164°; C7-C8-C9-F10 86°; C1-N2-C15-B16 -77°; N2-C15-B16-O17 -24° | 0.00
2: C1-N2-C3-C4 160°; C3-C4-C5-C6 -171°; C7-C8-C9-F10 -12°; C1-N2-C15-B16 -86°; N2-C15-B16-O17 30° | 4.16
3: C1-N2-C3-C4 162°; C3-C4-C5-C6 19°; C7-C8-C9-F10 -19°; C1-N2-C15-B16 -87°; N2-C15-B16-O17 -151° | 4.29
4: C1-N2-C3-C4 7°; C3-C4-C5-C6 167°; C7-C8-C9-F10 -134°; C1-N2-C15-B16 70°; N2-C15-B16-O17 -177° | 4.91

CN(/C=C\c1ccc(C(F)(F)F)cc1)CB(O)O

1: C1-N2-C3-C4 -178°; C3-C4-C5-C6 -33°; C7-C8-C9-F10 -58°; C1-N2-C15-B16 -84°; N2-C15-B16-O17 -9° | 0.00
2: C1-N2-C3-C4 -60°; C3-C4-C5-C6 -20°; C7-C8-C9-F10 -165°; C1-N2-C15-B16 160°; N2-C15-B16-O17 167° | 0.22
3: C1-N2-C3-C4 56°; C3-C4-C5-C6 23°; C7-C8-C9-F10 -163°; C1-N2-C15-B16 -78°; N2-C15-B16-O17 -21° | 0.62